Proton affinities, calculated (isolated molecules, 298.15 K, ±2 kJ/mol)

**C#CN1CCC([N+](=O)[O-])C1**

| ion formed | atom | proton affinity (kJ/mol) |
| --- | --- | --- |
| C#C[NH+]1CCC([N+](=O)[O-])C1 | N | 865.5 |

**C#CCSC(=O)Cc1ccc(C)cc1**

| ion formed | atom | proton affinity (kJ/mol) |
| --- | --- | --- |
| C#CCSC(=[OH+])Cc1ccc(C)cc1 | O | 864.2 |
| C#CC[SH+]C(=O)Cc1ccc(C)cc1 | S | 818.8 |